**Calculated proton affinities (gas phase, 298.15 K, ±0.4 kcal/mol)**

CNc1cc(OC(F)(F)F)nc2c1C(CN)C(C(C)C)(N(C)C)S2:

ion formed: atom | proton affinity (kcal/mol)
CNc1cc(OC(F)(F)F)[nH+]c2c1C(CN)C(C(C)C)(N(C)C)S2: N | 238.5
CNc1cc(OC(F)(F)F)nc2c1C(CN)C(C(C)C)([NH+](C)C)S2: N | 234.5
CNc1cc(OC(F)(F)F)nc2c1C(C[NH3+])C(C(C)C)(N(C)C)S2: N | 226.8
C[NH2+]c1cc(OC(F)(F)F)nc2c1C(CN)C(C(C)C)(N(C)C)S2: N | 221.3
CNc1cc([OH+]C(F)(F)F)nc2c1C(CN)C(C(C)C)(N(C)C)S2: O | 183.6

C=CC1COO1:

C=CC1CO[OH+]1: O | 184.4
C=CC1C[OH+]O1: O | 179.8

NC(=O)COCCl:

NC(=[OH+])COCCl: O | 206.8